Calculated conformers of OB(O)[C@@H]1C=C(c2ccccc2)C1 (gas phase, atoms numbered as in the SMILES, hydrogens last, ±0.4 kJ/mol):

conformer: shape | ΔE (kJ/mol)
- 1: H14-O1-B2-O3 179°; O1-B2-O3-H15 0°; O1-B2-C4-C5 32°; C5-C6-C7-C8 178° | 0.0
- 2: H14-O1-B2-O3 179°; O1-B2-O3-H15 1°; O1-B2-C4-C5 -87°; C5-C6-C7-C8 180° | 6.2
- 3: H14-O1-B2-O3 2°; O1-B2-O3-H15 -1°; O1-B2-C4-C5 87°; C5-C6-C7-C8 -177° | 17.1